**Computed reaction thermochemistry (gas phase, 298.15 K, ±3 kJ/mol)**

reaction: type, heat of reaction (kJ/mol), Gibbs energy of reaction (kJ/mol)
COc1ccc(CCC#N)cc1 + nitric acid (O[N+](=O)[O-]) → COc1ccc(CCC#N)cc1[N+](=O)[O-] + water (O): nitration of the aromatic ring with nitric acid, -104.0, -97.9
COc1ccc(CCC#N)cc1 + methane (C) → CCC#N + COc1ccc(C)cc1: exchange of groups with methane, 12.8, 0.6
O=P(O)(O)Oc1cccc(-c2ccncc2)c1 + water (O) → phosphoric acid (O=P(O)(O)O) + Oc1cccc(-c2ccncc2)c1: hydrolysis of the phosphate, -2.9, -8.5
O=P(O)(O)Oc1cccc(-c2ccncc2)c1 + chlorine (ClCl) → O=P(O)(O)Oc1cc(-c2ccncc2)ccc1Cl + hydrogen chloride (Cl): chlorination of the aromatic ring, -114.6, -110.8
CC(C)c1ccncc1CN + methane (C) → ethane (CC) + CCc1ccncc1CN: exchange of groups with methane, 15.0, 10.6
CC(C)c1ccncc1CN + chlorine (ClCl) → CC(C)(Cl)c1ccncc1CN + hydrogen chloride (Cl): chlorination of a saturated carbon, -116.1, -109.3
[N-]=[N+]=CCCCc1ccccc1 + nitric acid (O[N+](=O)[O-]) → [N-]=[N+]=CCCCc1ccc([N+](=O)[O-])cc1 + water (O): nitration of the aromatic ring with nitric acid, -129.4, -122.9
[N-]=[N+]=CCCCc1ccccc1 + chlorine (ClCl) → [N-]=[N+]=CCCC(Cl)c1ccccc1 + hydrogen chloride (Cl): chlorination of a saturated carbon, -125.9, -123.0
COCCC(O)(O)[N+](=O)[O-] + chlorine (ClCl) → COC(Cl)CC(O)(O)[N+](=O)[O-] + hydrogen chloride (Cl): chlorination of a saturated carbon, -135.2, -132.2
COCCC(O)(O)[N+](=O)[O-] → COCC=C(O)[N+](=O)[O-] + water (O): loss of water, 90.7, 41.1